Calculated bonds broken and formed (isolated molecules, 298.15 K, bond dissociation enthalpies in kcal/mol, ±0.5 kcal/mol)

CC(CC(F)(F)F)C(F)(F)F + hydrogen bromide (Br) → CC(Br)CC(F)(F)F + fluoroform (FC(F)F): ΔH 9.9 kcal/mol
  broken: C-C in CC(CC(F)(F)F)C(F)(F)F 98.1, Br-H in hydrogen bromide (Br) 87.2
  formed: C-Br in CC(Br)CC(F)(F)F 68.8, C-H in fluoroform (FC(F)F) 106.6